# Electron affinities of radicals (computed, isolated molecules, 298.15 K, machine-learned potential, ±3 kJ/mol)

{"radical": "Cc1cc2n[nH]nc2c(P(C)C)c1C[NH]", "anion": "Cc1cc2n[nH]nc2c(P(C)C)c1C[NH-]", "electron_affinity_kj_per_mol": 132}
{"radical": "Cc1cc2c(c(P(C)C)c1CN)=N[N]N=2", "anion": "Cc1cc2n[n-]nc2c(P(C)C)c1CN", "electron_affinity_kj_per_mol": 351}